# Conformers, calculated (gas phase, atoms numbered as in the SMILES, hydrogens last, ±0.1 kcal/mol)

## C=C[C@@]1(C)[C@H](NC(=O)c2cnsn2)CO[C@H]1Cl

conformer: shape, relative energy (kcal/mol)
1: C1-C2-C3-C4 0°; C3-C5-N6-C7 109°; C5-N6-C7-O8 3°; N6-C7-C9-C10 -178°, 0.00
2: C1-C2-C3-C4 -119°; C3-C5-N6-C7 119°; C5-N6-C7-O8 0°; N6-C7-C9-C10 179°, 0.05
3: C1-C2-C3-C4 -114°; C3-C5-N6-C7 179°; C5-N6-C7-O8 6°; N6-C7-C9-C10 -180°, 1.03
4: C1-C2-C3-C4 -1°; C3-C5-N6-C7 94°; C5-N6-C7-O8 2°; N6-C7-C9-C10 -178°, 2.52
5: C1-C2-C3-C4 -114°; C3-C5-N6-C7 -81°; C5-N6-C7-O8 1°; N6-C7-C9-C10 180°, 2.99

## CC(C)C[C@H](O)CC(C)(C)C

1: C1-C2-C4-C5 174°; C2-C4-C5-O6 -55°; C4-C5-O6-H22 -176°; C4-C5-C7-C8 -157°; C5-C7-C8-C9 -171°, 0.00
2: C1-C2-C4-C5 -59°; C2-C4-C5-O6 -57°; C4-C5-O6-H22 57°; C4-C5-C7-C8 -166°; C5-C7-C8-C9 59°, 0.25
3: C1-C2-C4-C5 -173°; C2-C4-C5-O6 -167°; C4-C5-O6-H22 -177°; C4-C5-C7-C8 -153°; C5-C7-C8-C9 -52°, 0.73
4: C1-C2-C4-C5 55°; C2-C4-C5-O6 -176°; C4-C5-O6-H22 52°; C4-C5-C7-C8 -168°; C5-C7-C8-C9 176°, 0.75
5: C1-C2-C4-C5 -58°; C2-C4-C5-O6 -53°; C4-C5-O6-H22 59°; C4-C5-C7-C8 -65°; C5-C7-C8-C9 -161°, 1.98

## CC(=O)O[C@H]1C(=O)NC(=O)[C@@H]1CCl

1: C1-C2-O4-C5 176°; C2-O4-C5-C6 -52°; C9-C11-C12-Cl13 -64°, 0.00
2: C1-C2-O4-C5 -177°; C2-O4-C5-C6 168°; C9-C11-C12-Cl13 -62°, 0.24
3: C1-C2-O4-C5 178°; C2-O4-C5-C6 -53°; C9-C11-C12-Cl13 179°, 0.91
4: C1-C2-O4-C5 178°; C2-O4-C5-C6 109°; C9-C11-C12-Cl13 178°, 1.88

## CC(C)c1ccccc1CC(=O)c1cc(CO)ccc1NO

1: C1-C2-C4-C5 55°; C8-C9-C10-C11 -126°; C9-C10-C11-O12 -147°; C10-C11-C13-C14 23°; C14-C15-C16-O17 -87°; hydrogen bond N21-H···O12 1.98 Å, 0.00
2: C1-C2-C4-C5 66°; C8-C9-C10-C11 -27°; C9-C10-C11-O12 109°; C10-C11-C13-C14 2°; C14-C15-C16-O17 22°; hydrogen bond N21-H···O12 1.90 Å, 0.69
3: C1-C2-C4-C5 62°; C8-C9-C10-C11 110°; C9-C10-C11-O12 -8°; C10-C11-C13-C14 9°; C14-C15-C16-O17 -44°; hydrogen bond N21-H···O12 1.92 Å, 0.87
4: C1-C2-C4-C5 61°; C8-C9-C10-C11 -107°; C9-C10-C11-O12 4°; C10-C11-C13-C14 -1°; C14-C15-C16-O17 0°; hydrogen bond N21-H···O12 1.90 Å, 1.46
5: C1-C2-C4-C5 -109°; C8-C9-C10-C11 32°; C9-C10-C11-O12 -117°; C10-C11-C13-C14 8°; C14-C15-C16-O17 53°; hydrogen bond N21-H···O12 1.92 Å, 2.66

## CP(C)[C@H]1CSCN[C@H]1C(=O)C[C@H]1CCCNCNC1

1: C1-P2-C4-C5 -31°; N8-C9-C10-O11 63°; C9-C10-C12-C13 118°; C10-C12-C13-C14 168°; P2 on C4 equatorial; C10 on C9 axial, 0.00
2: C1-P2-C4-C5 68°; N8-C9-C10-O11 -14°; C9-C10-C12-C13 169°; C10-C12-C13-C14 161°; P2 on C4 axial; C10 on C9 equatorial, 0.33
3: C1-P2-C4-C5 170°; N8-C9-C10-O11 105°; C9-C10-C12-C13 -93°; C10-C12-C13-C14 160°; P2 on C4 equatorial; C10 on C9 axial, 0.56
4: C1-P2-C4-C5 65°; N8-C9-C10-O11 83°; C9-C10-C12-C13 170°; C10-C12-C13-C14 -57°; P2 on C4 equatorial; C10 on C9 axial, 1.60
5: C1-P2-C4-C5 71°; N8-C9-C10-O11 -16°; C9-C10-C12-C13 -180°; C10-C12-C13-C14 75°; P2 on C4 axial; C10 on C9 equatorial, 2.25

## CP(C)[C@H]1CSCN[C@H]1C(=O)C[C@@H]1CCCNCNC1

1: C1-P2-C4-C5 135°; N8-C9-C10-O11 -180°; C9-C10-C12-C13 -179°; C10-C12-C13-C14 -166°; P2 on C4 axial; C10 on C9 equatorial, 0.00
2: C1-P2-C4-C5 -19°; N8-C9-C10-O11 130°; C9-C10-C12-C13 99°; C10-C12-C13-C14 180°; P2 on C4 equatorial; C10 on C9 axial, 0.60
3: C1-P2-C4-C5 37°; N8-C9-C10-O11 -168°; C9-C10-C12-C13 -178°; C10-C12-C13-C14 -71°; P2 on C4 axial; C10 on C9 equatorial, 0.93
4: C1-P2-C4-C5 78°; N8-C9-C10-O11 99°; C9-C10-C12-C13 171°; C10-C12-C13-C14 68°; P2 on C4 equatorial; C10 on C9 axial, 1.92
5: C1-P2-C4-C5 146°; N8-C9-C10-O11 23°; C9-C10-C12-C13 39°; C10-C12-C13-C14 -174°; P2 on C4 axial; C10 on C9 equatorial, 2.46